## Enthalpies of isomers (computed, isolated molecules, 298.15 K)

### C5H7BrO2 (±0.18 kcal/mol)

isomer: relative enthalpy (kcal/mol)
COCC(=O)/C=C\Br: 3.1
COCC(=O)/C=C/Br: 0.0

### C5H5NO2 (±0.4 kcal/mol)

Nc1cc(=O)cco1: 8.1
NC(=O)c1ccoc1: 0.0
Oc1cncc(O)c1: 2.3
COC(=O)/C=C/C#N: 12.6

### C16H25N5 (±0.3 kcal/mol)

C#Cc1nncc(N(CCC)[C@@H]2CCC[C@H](CC)[C@H]2N)n1: 0.0
C#Cc1nncc(N(CCC)[C@@H]2CCC[C@@H](CC)[C@@H]2N)n1: 2.5
C#Cc1nncc(N(CCC)[C@@H]2CCC[C@@H](CC)[C@H]2N)n1: 2.3
C#Cc1nncc(N(CCC)[C@@H]2CCC[C@H](CC)[C@@H]2N)n1: 1.8

### C6H10FNO3S (±0.5 kcal/mol)

CS(=O)(=O)N1CC[C@@H](F)CC1=O: 0.0
CS(=O)(=O)[C@@H]1CCN(F)C(=O)C1: 47.6

### C10H11NS (±0.2 kcal/mol)

C=C(C)/C=C\C=N/c1cccs1: 7.8
C=C(C)/C=C/C=N\c1cccs1: 2.9
C=C(C)/C=C\C=N\c1cccs1: 2.8
C=C(C)/C=C/C=N/c1cccs1: 0.0

### C6H12Si (±0.17 kcal/mol)

C=C[C@@H]1CC[C@@H]1[SiH3]: 0.7
C=C[C@@H]1CC[C@H]1[SiH3]: 0.0

### C10H18OSi (±0.2 kcal/mol)

C[Si](C)(C)[C@@H](C=O)/C=C/C1CC1: 0.0
C[Si](C)(C)[C@@H](C=O)/C=C\C1CC1: 0.0

### C14H14O (±0.2 kcal/mol)

C#CC/C=C\[C@@H](OC=C)c1ccccc1: 1.1
C#CC/C=C/[C@@H](OC=C)c1ccccc1: 0.0